## Enthalpies of homolysis, calculated (isolated molecules, 298.15 K, from a machine-learned potential, ±2 kJ/mol)

### CC(=O)NCS(=O)(=O)NCO

bond: radicals formed | enthalpy of homolysis (kJ/mol)
- C-C: [CH3] + O=[C]NCS(=O)(=O)NCO | 379
- C-N: C[C]=O + [NH]CS(=O)(=O)NCO | 415
- C-N: CC([NH])=O + [CH2]S(=O)(=O)NCO | 415
- C-S: [CH2]NC(C)=O + O=[S](=O)NCO | 299
- N-S: CC(=O)NC[S](=O)=O + [NH]CO | 323
- C-N: CC(=O)NCS([NH])(=O)=O + [CH2]O | 391
- C-O: [CH2]NS(=O)(=O)CNC(C)=O + [OH] | 402
- C-H: [CH2]C(=O)NCS(=O)(=O)NCO + [H] | 409
- N-H: CC(=O)[N]CS(=O)(=O)NCO + [H] | 465
- C-H: CC(=O)N[CH]S(=O)(=O)NCO + [H] | 410
- N-H: CC(=O)NCS(=O)(=O)[N]CO + [H] | 446
- C-H: CC(=O)NCS(=O)(=O)N[CH]O + [H] | 393
- O-H: CC(=O)NCS(=O)(=O)NC[O] + [H] | 452

### CS(=O)(=O)c1ccc(C(F)(F)F)cc1

- C-S: [CH3] + O=[S](=O)c1ccc(C(F)(F)F)cc1 | 302
- C-S: C[S](=O)=O + FC(F)(F)c1cc[c]cc1 | 342
- C-C: CS(=O)(=O)c1cc[c]cc1 + F[C](F)F | 457
- C-F: CS(=O)(=O)c1ccc([C](F)F)cc1 + [F] | 492
- C-H: [CH2]S(=O)(=O)c1ccc(C(F)(F)F)cc1 + [H] | 437
- C-H: CS(=O)(=O)c1[c]cc(C(F)(F)F)cc1 + [H] | 481
- C-H: CS(=O)(=O)c1c[c]c(C(F)(F)F)cc1 + [H] | 480